## Calculated geometry (isolated molecules, Å, at the energy minimum)

30
C10H17NOS
C 2.338 0.846 0.562
H 1.612 -0.446 2.810
C -0.119 0.503 0.761
C -2.114 1.593 -2.313
H -0.907 0.798 1.460
O 0.711 -1.477 -0.283
C 0.936 -2.872 -0.232
H 1.694 -3.096 -0.977
H 3.109 1.485 0.995
C 1.320 0.611 2.706
C -0.418 1.156 -0.584
H -0.261 2.230 -0.484
H 1.299 -3.169 0.756
H -2.550 1.261 -0.299
H -3.128 -0.785 -1.585
C -0.215 -1.027 0.668
H 2.114 1.213 3.146
N 1.118 1.024 1.333
C -1.854 0.889 -1.055
S -1.926 -1.536 0.293
C -2.312 2.148 -3.365
H -2.489 2.645 -4.286
H 0.408 0.774 3.280
H 0.022 -3.425 -0.457
H 0.265 0.787 -1.349
C -2.110 -0.608 -1.245
H -1.424 -1.008 -1.992
H 2.703 -0.187 0.560
H -0.011 -1.480 1.644
H 2.186 1.154 -0.469

Structure: C#C[C@H]1CS[C@@H](OC)[C@@H](N(C)C)C1

35
C13H22
H 0.280 -2.186 1.259
C -0.141 -2.675 -0.846
C 0.761 -2.400 0.317
H 1.650 -0.412 1.534
H -0.479 0.864 -3.883
H 2.622 1.775 2.182
H -0.763 0.562 3.135
C -2.074 -0.401 -2.085
C 0.633 -1.377 -0.779
H 1.690 -2.945 0.393
H 0.948 1.078 -2.861
C -0.846 0.470 -1.788
H -2.657 0.054 -2.888
C 1.299 0.879 3.800
H -0.475 1.585 0.623
H -2.715 -0.483 -1.205
H 0.070 -0.987 3.373
H -0.507 2.583 -1.373
C 0.202 0.056 3.091
H 0.160 -3.409 -1.579
C 0.907 0.355 1.739
H -1.791 -1.401 -2.403
H 2.128 0.246 4.112
C 0.062 0.462 -3.025
H -2.047 1.969 -0.754
H -1.201 -2.631 -0.652
C -0.056 -0.063 -0.589
H 1.002 1.512 4.632
C -1.335 1.902 -1.576
H 0.384 -0.547 -3.277
H 0.991 2.460 2.322
C 1.589 1.556 2.444
C 0.071 0.651 0.542
H -1.840 2.243 -2.480
H 1.478 -1.344 -1.456

Structure: CC(C)(C)/C(=C/C1CCC1)C1CC1